## Effects of one substituent, calculated (gas phase, 298.15 K, from a machine-learned potential, ±2 kJ/mol)

### Bond dissociation enthalpy

substituent      molecule                         product                             bond dissociation enthalpy (kJ/mol)
dimethylamino    CN(C)c1cccc(C(=O)NCCN)c1         CN(C)c1c[c]ccc1 + NCCN[C]=O         420.5
cyclopropyl      NCCNC(=O)c1cccc(C2CC2)c1         NCCN[C]=O + [c]1cccc(C2CC2)c1       421.6
ethyl            CCc1cccc(C(=O)NCCN)c1            CCc1c[c]ccc1 + NCCN[C]=O            422.2
carbamoyl        NCCNC(=O)c1cccc(C(N)=O)c1        NCCN[C]=O + NC(=O)c1c[c]ccc1        422.7
H                NCCNC(=O)c1ccccc1                NCCN[C]=O + [c]1ccccc1              422.9
mercapto         NCCNC(=O)c1cccc(S)c1             NCCN[C]=O + Sc1c[c]ccc1             422.9
methyl           Cc1cccc(C(=O)NCCN)c1             Cc1c[c]ccc1 + NCCN[C]=O             423.0
isopropyl        CC(C)c1cccc(C(=O)NCCN)c1         CC(C)c1c[c]ccc1 + NCCN[C]=O         423.1
bromo            NCCNC(=O)c1cccc(Br)c1            NCCN[C]=O + Brc1c[c]ccc1            423.1
chloro           NCCNC(=O)c1cccc(Cl)c1            NCCN[C]=O + Clc1c[c]ccc1            423.2
vinyl            C=Cc1cccc(C(=O)NCCN)c1           C=Cc1c[c]ccc1 + NCCN[C]=O           423.4
hydroxymethyl    NCCNC(=O)c1cccc(CO)c1            NCCN[C]=O + OCc1c[c]ccc1            423.4
fluoro           NCCNC(=O)c1cccc(F)c1             NCCN[C]=O + Fc1c[c]ccc1             423.4
aminomethyl      NCCNC(=O)c1cccc(CN)c1            NCCN[C]=O + NCc1c[c]ccc1            423.5
tert-butyl       CC(C)(C)c1cccc(C(=O)NCCN)c1      CC(C)(C)c1c[c]ccc1 + NCCN[C]=O      423.9
phenyl           NCCNC(=O)c1cccc(-c2ccccc2)c1     NCCN[C]=O + [c]1cccc(-c2ccccc2)c1   423.9
ethynyl          C#Cc1cccc(C(=O)NCCN)c1           C#Cc1c[c]ccc1 + NCCN[C]=O           423.9
methoxy          COc1cccc(C(=O)NCCN)c1            COc1c[c]ccc1 + NCCN[C]=O            424.3
amino            NCCNC(=O)c1cccc(N)c1             NCCN[C]=O + Nc1c[c]ccc1             424.3
acetamido        CC(=O)Nc1cccc(C(=O)NCCN)c1       CC(=O)Nc1c[c]ccc1 + NCCN[C]=O       424.5
methoxycarbonyl  COC(=O)c1cccc(C(=O)NCCN)c1       COC(=O)c1c[c]ccc1 + NCCN[C]=O       424.6
acetoxy          CC(=O)Oc1cccc(C(=O)NCCN)c1       CC(=O)Oc1c[c]ccc1 + NCCN[C]=O       424.8
methylthio       CSc1cccc(C(=O)NCCN)c1            CSc1c[c]ccc1 + NCCN[C]=O            424.8
acetyl           CC(=O)c1cccc(C(=O)NCCN)c1        CC(=O)c1c[c]ccc1 + NCCN[C]=O        424.9
formyl           NCCNC(=O)c1cccc(C=O)c1           NCCN[C]=O + O=Cc1c[c]ccc1           425.1
carboxy          NCCNC(=O)c1cccc(C(=O)O)c1        NCCN[C]=O + O=C(O)c1c[c]ccc1        425.3
trifluoromethyl  NCCNC(=O)c1cccc(C(F)(F)F)c1      NCCN[C]=O + FC(F)(F)c1c[c]ccc1      425.4
cyano            N#Cc1cccc(C(=O)NCCN)c1           N#Cc1c[c]ccc1 + NCCN[C]=O           425.6
hydroxy          NCCNC(=O)c1cccc(O)c1             NCCN[C]=O + Oc1c[c]ccc1             425.7
methylsulfonyl   CS(=O)(=O)c1cccc(C(=O)NCCN)c1    CS(=O)(=O)c1c[c]ccc1 + NCCN[C]=O    426.6
nitro            NCCNC(=O)c1cccc([N+](=O)[O-])c1  NCCN[C]=O + O=[N+]([O-])c1c[c]ccc1  426.7

### Proton affinity

substituent      molecule                  product                       proton affinity (kJ/mol)
nitro            O=Cc1cc([N+](=O)[O-])on1  O=Cc1cc([N+](=O)[O-])o[nH+]1  757.6
cyano            N#Cc1cc(C=O)no1           N#Cc1cc(C=O)[nH+]o1           765.5
trifluoromethyl  O=Cc1cc(C(F)(F)F)on1      O=Cc1cc(C(F)(F)F)o[nH+]1      779.6
methylsulfonyl   CS(=O)(=O)c1cc(C=O)no1    CS(=O)(=O)c1cc(C=O)[nH+]o1    791.1
formyl           O=Cc1cc(C=O)on1           O=Cc1cc(C=O)o[nH+]1           793.5
fluoro           O=Cc1cc(F)on1             O=Cc1cc(F)o[nH+]1             795.8
carboxy          O=Cc1cc(C(=O)O)on1        O=Cc1cc(C(=O)O)o[nH+]1        801.8
carbamoyl        NC(=O)c1cc(C=O)no1        NC(=O)c1cc(C=O)[nH+]o1        807.2
chloro           O=Cc1cc(Cl)on1            O=Cc1cc(Cl)o[nH+]1            807.4
acetyl           CC(=O)c1cc(C=O)no1        CC(=O)c1cc(C=O)[nH+]o1        808.8
bromo            O=Cc1cc(Br)on1            O=Cc1cc(Br)o[nH+]1            811.8
methoxycarbonyl  COC(=O)c1cc(C=O)no1       COC(=O)c1cc(C=O)[nH+]o1       814.9
H                O=Cc1ccon1                O=Cc1cco[nH+]1                815.7
ethynyl          C#Cc1cc(C=O)no1           C#Cc1cc(C=O)[nH+]o1           822.3
mercapto         O=Cc1cc(S)on1             O=Cc1cc(S)o[nH+]1             832.2
hydroxy          O=Cc1cc(O)on1             O=Cc1cc(O)o[nH+]1             832.5
hydroxymethyl    O=Cc1cc(CO)on1            O=Cc1cc(CO)o[nH+]1            840.2
vinyl            C=Cc1cc(C=O)no1           C=Cc1cc(C=O)[nH+]o1           840.9
methyl           Cc1cc(C=O)no1             Cc1cc(C=O)[nH+]o1             841.3
acetoxy          CC(=O)Oc1cc(C=O)no1       CC(=O)Oc1cc(C=O)[nH+]o1       844.9
ethyl            CCc1cc(C=O)no1            CCc1cc(C=O)[nH+]o1            845.6
aminomethyl      NCc1cc(C=O)no1            NCc1cc(C=O)[nH+]o1            850.5
isopropyl        CC(C)c1cc(C=O)no1         CC(C)c1cc(C=O)[nH+]o1         850.9
methylthio       CSc1cc(C=O)no1            CSc1cc(C=O)[nH+]o1            851.7
methoxy          COc1cc(C=O)no1            COc1cc(C=O)[nH+]o1            852.6
tert-butyl       CC(C)(C)c1cc(C=O)no1      CC(C)(C)c1cc(C=O)[nH+]o1      854.2
benzyl           O=Cc1cc(Cc2ccccc2)on1     O=Cc1cc(Cc2ccccc2)o[nH+]1     854.5
cyclopropyl      O=Cc1cc(C2CC2)on1         O=Cc1cc(C2CC2)o[nH+]1         855.1
phenyl           O=Cc1cc(-c2ccccc2)on1     O=Cc1cc(-c2ccccc2)o[nH+]1     857.4
acetamido        CC(=O)Nc1cc(C=O)no1       CC(=O)Nc1cc(C=O)[nH+]o1       858.6
amino            Nc1cc(C=O)no1             Nc1cc(C=O)[nH+]o1             869.4
dimethylamino    CN(C)c1cc(C=O)no1         CN(C)c1cc(C=O)[nH+]o1         897.2

substituent       molecule                             product                                  proton affinity (kJ/mol)
nitro             COS(=O)(=O)OC[N+](=O)[O-]            COS(=O)(=O)[OH+]C[N+](=O)[O-]            677.7
trifluoromethyl   COS(=O)(=O)OCC(F)(F)F                COS(=O)(=O)[OH+]CC(F)(F)F                680.9
fluoro            COS(=O)(=O)OCF                       COS(=O)(=O)[OH+]CF                       683.3
chloro            COS(=O)(=O)OCCl                      COS(=O)(=O)[OH+]CCl                      686.6
bromo             COS(=O)(=O)OCBr                      COS(=O)(=O)[OH+]CBr                      688.0
trifluoromethoxy  COS(=O)(=O)OCOC(F)(F)F               COS(=O)(=O)[OH+]COC(F)(F)F               695.4
cyanomethyl       COS(=O)(=O)OCCC#N                    COS(=O)(=O)[OH+]CCC#N                    699.1
dihydroxyboryl    COS(=O)(=O)OCB(O)O                   COS(=O)(=O)[OH+]CB(O)O                   707.5
fluoromethyl      COS(=O)(=O)OCCF                      COS(=O)(=O)[OH+]CCF                      710.6
H                 dimethyl sulfate, COS(=O)(=O)OC      COS(=O)(=O)[OH+]C                        711.5
4-nitrophenyl     COS(=O)(=O)OCc1ccc([N+](=O)[O-])cc1  COS(=O)(=O)[OH+]Cc1ccc([N+](=O)[O-])cc1  712.8
ethynyl           C#CCOS(=O)(=O)OC                     C#CC[OH+]S(=O)(=O)OC                     717.7
4-pyridyl         COS(=O)(=O)OCc1ccncc1                COS(=O)(=O)[OH+]Cc1ccncc1                721.6
mercapto          COS(=O)(=O)OCS                       COS(=O)(=O)[OH+]CS                       724.9
methyl            CCOS(=O)(=O)OC                       CC[OH+]S(=O)(=O)OC                       727.7
ethyl             CCCOS(=O)(=O)OC                      CCC[OH+]S(=O)(=O)OC                      730.3
vinyl             C=CCOS(=O)(=O)OC                     C=CC[OH+]S(=O)(=O)OC                     735.2
carboxy           COS(=O)(=O)OCC(=O)O                  COS(=O)(=O)[OH+]CC(=O)O                  736.0
propynyl          CC#CCOS(=O)(=O)OC                    CC#CC[OH+]S(=O)(=O)OC                    736.8
2-thienyl         COS(=O)(=O)OCc1cccs1                 COS(=O)(=O)[OH+]Cc1cccs1                 737.1
isopropyl         COS(=O)(=O)OCC(C)C                   COS(=O)(=O)[OH+]CC(C)C                   737.3
hydroxymethyl     COS(=O)(=O)OCCO                      COS(=O)(=O)[OH+]CCO                      739.6
tert-butyl        COS(=O)(=O)OCC(C)(C)C                COS(=O)(=O)[OH+]CC(C)(C)C                739.9
cyclobutyl        COS(=O)(=O)OCC1CCC1                  COS(=O)(=O)[OH+]CC1CCC1                  740.8
4-methylphenyl    COS(=O)(=O)OCc1ccc(C)cc1             COS(=O)(=O)[OH+]Cc1ccc(C)cc1             745.9
phenyl            COS(=O)(=O)OCc1ccccc1                COS(=O)(=O)[OH+]Cc1ccccc1                746.6
trimethylsilyl    COS(=O)(=O)OC[Si](C)(C)C             COS(=O)(=O)[OH+]C[Si](C)(C)C             748.9